Relaxed molecules: calculated positions (pm); atoms in no particular order

C1: at (82.5, -19.2, -28.2)
C2: at (-0.7, 107.3, -21.7)
H3: at (-136.2, -181.5, -47.9)
N4: at (-303.3, 550.5, 21.9)
C5: at (92.3, -132.7, 196.3)
H6: at (140.1, -23.8, -357.0)
H7: at (92.0, -229.9, 387.6)
C8: at (-138.1, -278.0, 143.8)
C9: at (-238.0, 455.3, 12.8)
H10: at (267.0, -180.0, -136.6)
H11: at (-0.4, 413.4, 126.3)
C12: at (28.6, -117.8, 73.6)
C13: at (41.3, -219.3, 292.8)
N14: at (83.7, -75.3, -163.2)
H15: at (-113.7, -359.5, 341.3)
H16: at (-296.8, 236.5, -127.2)
C17: at (140.8, 20.0, -257.5)
H18: at (138.4, 209.8, 105.3)
C19: at (-157.4, 337.3, 1.4)
C20: at (-74.1, -292.1, 266.7)
H21: at (182.7, -76.8, 216.7)
C22: at (-201.7, 229.8, -76.2)
C23: at (-34.6, 329.9, 67.0)
C24: at (-87.3, -191.3, 48.0)
C25: at (42.8, 215.2, 54.8)
H26: at (120.0, -273.4, -102.4)
H27: at (185.1, 7.2, 2.6)
C28: at (-123.6, 115.9, -87.2)
H29: at (-156.8, 33.1, -148.3)
H30: at (-227.5, -334.9, 122.7)
H31: at (244.6, 45.8, -231.7)
H32: at (163.4, -235.6, -269.5)
C33: at (162.8, -197.7, -167.4)
H34: at (82.2, 111.6, -259.7)

Bonds of each atom but hydrogen, with their lengths:
C1: C2 151.5, C12 151.6, N14 146.2, H27 110.3
C2: C1 151.5, C25 139.2, C28 139.5
N4: C9 115.8
C5: C12 139.1, C13 139.3, H21 108.2
C8: C20 139.3, C24 138.8, H30 108.1
C9: N4 115.8, C19 143.4
C12: C1 151.6, C5 139.1, C24 139.6
C13: C5 139.3, H7 108.0, C20 138.9
N14: C1 146.2, C17 145.7, C33 145.8
C17: H6 108.7, N14 145.7, H31 110.0, H34 108.8
C19: C9 143.4, C22 139.8, C23 139.4
C20: C8 139.3, C13 138.9, H15 108.1
C22: H16 108.1, C19 139.8, C28 138.5
C23: H11 108.0, C19 139.4, C25 138.9
C24: H3 108.1, C8 138.8, C12 139.6
C25: C2 139.2, H18 108.3, C23 138.9
C28: C2 139.5, C22 138.5, H29 108.1
C33: H10 110.1, N14 145.8, H26 108.6, H32 108.9

Triple bond: N4#C9
Aromatic bonds: C2:C25, C2:C28, C5:C12, C5:C13, C8:C20, C8:C24, C12:C24, C13:C20, C19:C22, C19:C23, C22:C28, C23:C25

SMILES: CN(C)[C@H](c1ccccc1)c1ccc(C#N)cc1

Atoms in the order of the SMILES: C33, N14, C17, C1, C12, C5, C13, C20, C8, C24, C2, C28, C22, C19, C9, N4, C23, C25


H1: at (-155.2, -38.6, -21.6)
C2: at (1.0, -54.5, 127.9)
C3: at (-194.6, 11.6, 297.0)
O4: at (-13.3, -167.2, 365.4)
C5: at (166.1, 66.6, -59.3)
H6: at (115.3, -65.9, -351.3)
C7: at (7.4, -54.0, -348.1)
H8: at (-247.1, 50.1, 209.8)
S9: at (-101.5, -135.4, 251.0)
C10: at (216.8, 29.8, 64.7)
C11: at (32.4, 40.3, -88.5)
C12: at (-51.5, -20.5, 3.8)
H13: at (227.8, 116.3, -132.7)
H14: at (-265.5, -19.1, 373.4)
O15: at (-175.3, 90.7, -234.8)
S16: at (-32.6, 84.9, -246.6)
H17: at (170.9, -61.9, 255.9)
H18: at (-41.2, -142.5, -308.0)
O19: at (41.9, 197.3, -295.0)
H20: at (-124.7, 85.0, 336.6)
H21: at (320.3, 49.3, 88.5)
C22: at (134.3, -31.6, 158.7)
H23: at (-31.3, -30.5, -447.1)

Bonds of each atom but hydrogen, with their lengths:
C2: S9 179.5, C12 139.0, C22 138.7
C3: H8 108.8, S9 180.0, H14 108.7, H20 108.8
O4: S9 147.9
C5: C10 138.9, C11 139.4, H13 108.0
C7: H6 108.6, S16 176.6, H18 108.6, H23 108.9
S9: C2 179.5, C3 180.0, O4 147.9
C10: C5 138.9, H21 108.0, C22 139.3
C11: C5 139.4, C12 138.8, S16 176.7
C12: H1 108.3, C2 139.0, C11 138.8
O15: S16 143.3
S16: C7 176.6, C11 176.7, O15 143.3, O19 143.3
O19: S16 143.3
C22: C2 138.7, C10 139.3, H17 108.2

Double bonds: O4=S9, O15=S16, S16=O19
Aromatic bonds: C2:C12, C2:C22, C5:C10, C5:C11, C10:C22, C11:C12

SMILES: C[S@](=O)c1cccc(S(C)(=O)=O)c1

Atoms in the order of the SMILES: C3, S9, O4, C2, C22, C10, C5, C11, S16, C7, O19, O15, C12


H1: at (-187.0, 93.0, -22.7)
F2: at (-352.9, 24.0, -213.2)
C3: at (30.3, 121.1, -261.1)
H4: at (102.1, 49.1, -224.7)
H5: at (236.5, -205.1, 313.6)
C6: at (207.2, -104.0, 341.1)
H7: at (165.6, -171.6, 51.9)
H8: at (15.8, 97.5, 71.9)
F9: at (-313.2, -121.6, -55.5)
C10: at (-93.5, 126.5, -212.8)
S11: at (242.2, 7.3, 204.3)
C12: at (-256.6, -53.9, -157.8)
H13: at (266.0, -69.5, 425.8)
H14: at (-164.4, 199.3, -249.9)
H15: at (62.3, 189.7, -338.0)
C16: at (-145.2, 35.1, -105.7)
H17: at (-221.6, -125.4, -232.1)
H18: at (100.7, -98.3, 362.8)
C19: at (138.3, -72.6, 85.7)
C20: at (36.0, -3.0, 36.7)
O21: at (-46.5, -54.4, -57.6)
O22: at (178.1, 136.7, 237.6)

Bonds of each atom but hydrogen, with their lengths:
F2: C12 135.7
C3: H4 108.0, C10 133.0, H15 107.9
C6: H5 108.8, S11 179.8, H13 108.7, H18 108.8
F9: C12 135.1
C10: C3 133.0, H14 108.2, C16 150.0
S11: C6 179.8, C19 176.8, O22 148.2
C12: F2 135.7, F9 135.1, C16 151.8, H17 108.9
C16: H1 109.5, C10 150.0, C12 151.8, O21 141.7
C19: H7 108.1, S11 176.8, C20 133.1
C20: H8 108.4, C19 133.1, O21 135.4
O21: C16 141.7, C20 135.4
O22: S11 148.2

Double bonds: C3=C10, S11=O22, C19=C20

SMILES: C=C[C@H](O/C=C/[S@](C)=O)C(F)F

Atoms in the order of the SMILES: C3, C10, C16, O21, C20, C19, S11, C6, O22, C12, F2, F9


H1: at (120.7, 180.1, -174.4)
C2: at (88.8, -163.1, 150.5)
C3: at (94.9, -209.6, 14.2)
H4: at (34.5, -259.7, 449.0)
C5: at (56.3, -196.7, 364.6)
O6: at (-49.3, 307.0, -48.0)
C7: at (111.1, -130.6, -92.9)
C8: at (-123.1, 217.7, -15.2)
C9: at (103.9, -42.0, 211.8)
H10: at (86.7, 7.8, 430.6)
H11: at (-250.0, 78.9, -111.2)
C12: at (-60.9, 73.2, -212.0)
C13: at (-144.0, 87.5, -87.9)
O14: at (59.5, -258.8, 243.8)
O15: at (-199.8, 223.8, 95.4)
H16: at (128.9, 50.2, 162.6)
H17: at (-54.2, 38.7, -419.6)
H18: at (138.5, 41.1, -284.1)
C19: at (-115.7, 53.6, -331.9)
H20: at (-223.0, 52.8, -345.5)
H21: at (-121.0, 7.8, -16.8)
H22: at (-181.4, 309.3, 136.4)
O23: at (129.6, 3.2, -80.3)
H24: at (112.4, -170.1, -193.8)
H25: at (85.5, -315.8, -2.2)
C26: at (82.6, -64.5, 351.3)
C27: at (88.3, 78.4, -194.4)

Bonds of each atom but hydrogen, with their lengths:
C2: C3 144.1, C9 136.6, O14 136.8
C3: C2 144.1, C7 134.1, H25 107.9
C5: H4 107.6, O14 135.9, C26 135.4
O6: C8 120.4
C7: C3 134.1, O23 135.7, H24 108.4
C8: O6 120.4, C13 150.6, O15 134.7
C9: C2 136.6, H16 107.5, C26 142.9
C12: C13 150.0, C19 133.3, C27 150.3
C13: C8 150.6, H11 108.9, C12 150.0, H21 109.3
O14: C2 136.8, C5 135.9
O15: C8 134.7, H22 96.6
C19: C12 133.3, H17 108.1, H20 108.2
O23: C7 135.7, C27 142.8
C26: C5 135.4, C9 142.9, H10 107.4
C27: H1 108.6, C12 150.3, H18 109.3, O23 142.8

Double bonds: C3=C7, O6=C8, C12=C19
Aromatic bonds: C2:C9, C2:O14, C5:O14, C5:C26, C9:C26

SMILES: C=C(CO/C=C\c1ccco1)CC(=O)O

Atoms in the order of the SMILES: C19, C12, C27, O23, C7, C3, C2, C9, C26, C5, O14, C13, C8, O6, O15


C1: at (163.4, 39.1, 176.7)
C2: at (-25.4, -74.5, 75.0)
H3: at (165.8, -288.1, 258.2)
C4: at (19.4, -192.6, 134.5)
H5: at (-271.6, 41.4, 116.0)
H6: at (-200.2, -96.8, -221.5)
H7: at (-188.6, 136.4, -6.7)
C8: at (207.6, -78.8, 236.1)
O9: at (-357.8, 35.0, -67.1)
C10: at (-93.0, 131.1, -270.5)
C11: at (-147.8, -76.6, -13.3)
C12: at (-241.1, 42.1, 11.4)
C13: at (-109.8, -88.5, -161.5)
H14: at (218.7, 130.7, 192.9)
C15: at (-0.4, 241.1, -315.7)
H16: at (-204.9, -166.8, 9.9)
N17: at (-34.2, 24.3, -212.2)
H18: at (388.1, -170.6, 308.4)
H19: at (104.8, 216.4, -303.1)
H20: at (17.5, 135.4, 53.8)
O21: at (-214.3, 139.5, -286.5)
H22: at (-20.5, 262.1, -420.3)
C23: at (328.9, -80.7, 324.6)
H24: at (-23.3, 331.1, -258.9)
C25: at (133.7, -194.9, 213.3)
H26: at (-334.3, 69.7, -154.3)
H27: at (64.6, 27.8, -195.1)
H28: at (-36.4, -284.0, 118.9)
H29: at (300.0, -79.0, 429.8)
H30: at (392.2, 5.8, 306.3)
C31: at (48.8, 41.6, 97.5)
H32: at (-50.1, -178.5, -176.5)

Bonds of each atom but hydrogen, with their lengths:
C1: C8 139.2, H14 108.2, C31 139.3
C2: C4 139.6, C11 150.9, C31 139.6
C4: C2 139.6, C25 138.8, H28 108.2
C8: C1 139.2, C23 150.2, C25 139.5
O9: C12 140.8, H26 96.7
C10: C15 150.7, N17 135.1, O21 122.6
C11: C2 150.9, C12 153.0, C13 153.5, H16 109.2
C12: H5 109.0, H7 109.4, O9 140.8, C11 153.0
C13: H6 108.8, C11 153.5, N17 144.9, H32 109.0
C15: C10 150.7, H19 108.8, H22 108.6, H24 108.9
N17: C10 135.1, C13 144.9, H27 100.3
O21: C10 122.6
C23: C8 150.2, H18 108.9, H29 109.1, H30 108.7
C25: H3 108.3, C4 138.8, C8 139.5
C31: C1 139.3, C2 139.6, H20 108.1

Double bond: C10=O21
Aromatic bonds: C1:C8, C1:C31, C2:C4, C2:C31, C4:C25, C8:C25

SMILES: CC(=O)NC[C@H](CO)c1ccc(C)cc1

Atoms in the order of the SMILES: C15, C10, O21, N17, C13, C11, C12, O9, C2, C31, C1, C8, C23, C25, C4


H1: at (36.1, -64.1, 216.6)
H2: at (-87.8, 87.8, -177.4)
H3: at (42.6, -196.2, 100.7)
C4: at (-20.8, -117.0, 140.3)
N5: at (100.5, 159.5, -230.9)
H6: at (236.4, 64.6, -42.0)
O7: at (199.9, 220.9, -194.4)
C8: at (51.7, 33.0, -23.5)
C9: at (-144.9, -170.6, 194.2)
H10: at (-334.8, -257.7, 281.7)
O11: at (78.8, 120.5, -344.2)
N12: at (170.5, 7.9, 10.3)
C13: at (-1.6, 129.8, -127.0)
O14: at (-54.4, -26.0, 34.4)
H15: at (-26.7, 224.5, -79.6)
C16: at (-245.6, -217.1, 240.8)

Bonds of each atom but hydrogen, with their lengths:
C4: H1 108.9, H3 108.9, C9 145.5, O14 143.6
N5: O7 122.4, O11 121.8, C13 148.7
O7: N5 122.4
C8: N12 126.0, C13 151.4, O14 134.5
C9: C4 145.5, C16 120.3
O11: N5 121.8
N12: H6 101.5, C8 126.0
C13: H2 108.3, N5 148.7, C8 151.4, H15 108.8
O14: C4 143.6, C8 134.5
C16: C9 120.3, H10 106.2

Double bonds: N5=O7, C8=N12
Triple bond: C9#C16

SMILES: C#CCOC(=N)C[N+](=O)[O-]

Atoms in the order of the SMILES: C16, C9, C4, O14, C8, N12, C13, N5, O7, O11